Computed conformers (isolated molecules, atoms numbered as in the SMILES, hydrogens last, ±0.1 kcal/mol)

**C=C(C)C/N=C(/CCl)OC**

conformer	shape	energy above the lowest (kcal/mol)
1	C1-C2-C4-N5 0°; C2-C4-N5-C6 179°; N5-C6-C7-Cl8 -107°; N5-C6-O9-C10 -168°	0.00
2	C1-C2-C4-N5 3°; C2-C4-N5-C6 -89°; N5-C6-C7-Cl8 -108°; N5-C6-O9-C10 -165°	0.15
3	C1-C2-C4-N5 3°; C2-C4-N5-C6 -93°; N5-C6-C7-Cl8 110°; N5-C6-O9-C10 162°	0.36
4	C1-C2-C4-N5 -119°; C2-C4-N5-C6 99°; N5-C6-C7-Cl8 -110°; N5-C6-O9-C10 -163°	0.45

**C=C(C)C/N=C(/CF)OC**

conformer	shape	energy above the lowest (kcal/mol)
1	C1-C2-C4-N5 124°; C2-C4-N5-C6 -168°; N5-C6-C7-F8 121°; N5-C6-O9-C10 172°	0.00
2	C1-C2-C4-N5 0°; C2-C4-N5-C6 175°; N5-C6-C7-F8 -123°; N5-C6-O9-C10 180°	0.08
3	C1-C2-C4-N5 -120°; C2-C4-N5-C6 92°; N5-C6-C7-F8 119°; N5-C6-O9-C10 169°	0.56
4	C1-C2-C4-N5 119°; C2-C4-N5-C6 -92°; N5-C6-C7-F8 -121°; N5-C6-O9-C10 -179°	0.63

**C=C(C)C/N=C(/CSC)OC**

conformer	shape	energy above the lowest (kcal/mol)
1	C1-C2-C4-N5 1°; C2-C4-N5-C6 -176°; N5-C6-C7-S8 -101°; C6-C7-S8-C9 64°; N5-C6-O10-C11 -174°	0.00
2	C1-C2-C4-N5 -125°; C2-C4-N5-C6 -177°; N5-C6-C7-S8 -101°; C6-C7-S8-C9 65°; N5-C6-O10-C11 -174°	0.07
3	C1-C2-C4-N5 -111°; C2-C4-N5-C6 -96°; N5-C6-C7-S8 -99°; C6-C7-S8-C9 71°; N5-C6-O10-C11 -173°	0.18
4	C1-C2-C4-N5 11°; C2-C4-N5-C6 -83°; N5-C6-C7-S8 -96°; C6-C7-S8-C9 75°; N5-C6-O10-C11 180°	0.63
5	C1-C2-C4-N5 -119°; C2-C4-N5-C6 96°; N5-C6-C7-S8 -103°; C6-C7-S8-C9 65°; N5-C6-O10-C11 -172°	0.70

**C=C(C)C/N=C(\CSC)OC**

conformer	shape	energy above the lowest (kcal/mol)
1	C1-C2-C4-N5 4°; C2-C4-N5-C6 -88°; N5-C6-C7-S8 -81°; C6-C7-S8-C9 -63°; N5-C6-O10-C11 1°	0.00
2	C1-C2-C4-N5 -7°; C2-C4-N5-C6 -112°; N5-C6-C7-S8 68°; C6-C7-S8-C9 49°; N5-C6-O10-C11 0°	0.41
3	C1-C2-C4-N5 124°; C2-C4-N5-C6 -178°; N5-C6-C7-S8 -78°; C6-C7-S8-C9 -63°; N5-C6-O10-C11 0°	0.76
4	C1-C2-C4-N5 5°; C2-C4-N5-C6 -91°; N5-C6-C7-S8 -86°; C6-C7-S8-C9 179°; N5-C6-O10-C11 2°	1.28

**C=C(C)C/N=C(\Cc1ccc(C)cc1)OC**

conformer	shape	energy above the lowest (kcal/mol)
1	C1-C2-C4-N5 116°; C2-C4-N5-C6 -121°; N5-C6-C7-C8 69°; C6-C7-C8-C9 -139°; N5-C6-O15-C16 0°	0.00
2	C1-C2-C4-N5 116°; C2-C4-N5-C6 -120°; N5-C6-C7-C8 71°; C6-C7-C8-C9 -136°; N5-C6-O15-C16 -1°	0.03
3	C1-C2-C4-N5 0°; C2-C4-N5-C6 -102°; N5-C6-C7-C8 71°; C6-C7-C8-C9 -120°; N5-C6-O15-C16 0°	0.04
4	C1-C2-C4-N5 4°; C2-C4-N5-C6 -90°; N5-C6-C7-C8 -83°; C6-C7-C8-C9 -53°; N5-C6-O15-C16 1°	0.16
5	C1-C2-C4-N5 127°; C2-C4-N5-C6 -92°; N5-C6-C7-C8 -79°; C6-C7-C8-C9 -47°; N5-C6-O15-C16 1°	0.48

**C=C(C)C/N=C(/Cc1ccc(OC)cc1)OC**

conformer	shape	energy above the lowest (kcal/mol)
1	C1-C2-C4-N5 -1°; C2-C4-N5-C6 -177°; N5-C6-C7-C8 -103°; C6-C7-C8-C9 -138°; C10-C11-O12-C13 -179°	0.00
2	C1-C2-C4-N5 -126°; C2-C4-N5-C6 -179°; N5-C6-C7-C8 -103°; C6-C7-C8-C9 -138°; C10-C11-O12-C13 -180°	0.10
3	C1-C2-C4-N5 0°; C2-C4-N5-C6 -176°; N5-C6-C7-C8 -103°; C6-C7-C8-C9 -137°; C10-C11-O12-C13 0°	0.11
4	C1-C2-C4-N5 116°; C2-C4-N5-C6 -92°; N5-C6-C7-C8 -106°; C6-C7-C8-C9 29°; C10-C11-O12-C13 -1°	0.13